# Interaction energies, computed (gas phase, molecules kept rigid in the shapes that they have in contact, zero with the same shapes far apart, machine-learned potential, ±0.4 kJ/mol)

## C=C(O)CBr and formamide, NC=O, H···O

distance (Å): interaction energy (kJ/mol)
- 1.34: -22
- 1.54: -51
- 1.74: -57
- 1.94: -54
- 2.14: -47
- 2.44: -36
- 2.74: -27
- 3.24: -17
- 3.74: -11
- 4.74: -5
- 5.74: -3
- 7.74: -1

## C=CC[C@@H](F)Cl and hydrogen cyanide, C#N, Cl···C

- 3.46: -9
- 3.66: -13
- 3.86: -14
- 4.06: -13
- 4.26: -12
- 4.56: -10
- 4.86: -8
- 5.36: -6
- 5.86: -4
- 6.86: -2
- 7.86: -1
- 9.86: -1

## NCC=S and formaldehyde, C=O, S···C

- 3.36: -15
- 3.56: -19
- 3.76: -21
- 3.96: -20
- 4.16: -18
- 4.46: -15
- 4.76: -12
- 5.26: -8
- 5.76: -5
- 6.76: -2
- 7.76: -1
- 9.76: 0

## CS[C@@H](C)C#N and fluoroform, FC(F)F, N···C

- 2.82: -10
- 3.02: -17
- 3.22: -19
- 3.42: -18
- 3.62: -16
- 3.92: -13
- 4.22: -10
- 4.72: -6
- 5.22: -4
- 6.22: -2
- 7.22: -1
- 9.22: 0

## isobutene, C=C(C)C and ethylene oxide, C1CO1, C···O

- 2.90: -8
- 3.10: -15
- 3.30: -16
- 3.50: -15
- 3.70: -14
- 4.00: -10
- 4.30: -8
- 4.80: -5
- 5.30: -3
- 6.30: -1
- 7.30: -1
- 9.30: 0

## COC(=S)CF and bromomethane, CBr, C···Br

- 3.15: -9
- 3.35: -17
- 3.55: -19
- 3.75: -18
- 3.95: -16
- 4.25: -12
- 4.55: -9
- 5.05: -5
- 5.55: -3
- 6.55: -1
- 7.55: -1
- 9.55: 0